Computed proton affinities (isolated molecules, 298.15 K, ±0.5 kcal/mol)

Cc1ccc(C#N)nc1:

ion formed: atom | proton affinity (kcal/mol)
Cc1ccc(C#N)[nH+]c1: N | 211.7
Cc1ccc(C#[NH+])nc1: N | 194.1

CC(C)(C)C1OCSCC1C(=O)NC1(C(=O)O)CCCC1:

CC(C)(C)C1OCSCC1C(=[OH+])NC1(C(=O)O)CCCC1: O | 223.1

Sc1ccc[nH]1:

[SH2+]c1ccc[nH]1: S | 185.5

N#Cc1ccc(Cc2ccccc2)cc1:

[NH+]#Cc1ccc(Cc2ccccc2)cc1: N | 198.1

N#CC(O)CC=O:

[NH+]#CC(O)CC=O: N | 187.9
N#CC(O)CC=[OH+]: O | 185.8

N=C(O)CN:

NCC(=[NH2+])O: N | 228.1
N=C(O)C[NH3+]: N | 218.0

COC1CCC(=O)C(CN)C1:

COC1CCC(=O)C(C[NH3+])C1: N | 232.4
C[OH+]C1CCC(=O)C(CN)C1: O | 195.0

COC(=O)N=CC=CC#N:

COC(=O)[NH+]=CC=CC#N: N | 208.7
COC(=[OH+])N=CC=CC#N: O | 198.6
C[OH+]C(=O)N=CC=CC#N: O | 181.7

c1n[nH]c2c1NCC2:

c1[nH+][nH]c2c1NCC2: N | 223.7
c1n[nH]c2c1[NH2+]CC2: N | 219.5

CC(=N)COC(F)(F)F:

CC(=[NH2+])COC(F)(F)F: N | 217.9

O=CCC(=O)c1ccc(F)cc1:

O=CCC(=[OH+])c1ccc(F)cc1: O | 208.6